**Conformers (calculated, gas phase, atoms numbered as in the SMILES, hydrogens last, from a machine-learned potential, ±0.004 eV)**

OCCC[C@@H](O)[C@H](O)C(F)(F)F

| conformer | shape | energy above the lowest (eV) |
| --- | --- | --- |
| 1 | H13-O1-C2-C3 176°; O1-C2-C3-C4 -76°; C2-C3-C4-C5 54°; C3-C4-C5-O6 49°; C4-C5-O6-H21 -78°; hydrogen bond O6-H···O1 1.96 Å; hydrogen bond O8-H···O6 2.07 Å | 0.000 |
| 2 | H13-O1-C2-C3 -77°; O1-C2-C3-C4 49°; C2-C3-C4-C5 55°; C3-C4-C5-O6 -69°; C4-C5-O6-H21 175°; hydrogen bond O1-H···O6 2.05 Å; hydrogen bond O6-H···O8 2.17 Å | 0.075 |
| 3 | H13-O1-C2-C3 69°; O1-C2-C3-C4 -67°; C2-C3-C4-C5 109°; C3-C4-C5-O6 -179°; C4-C5-O6-H21 -168°; hydrogen bond O1-H···O8 2.13 Å; hydrogen bond O8-H···O6 2.19 Å | 0.078 |
| 4 | H13-O1-C2-C3 64°; O1-C2-C3-C4 61°; C2-C3-C4-C5 -179°; C3-C4-C5-O6 62°; C4-C5-O6-H21 -166°; hydrogen bond O8-H···O6 2.10 Å | 0.083 |
| 5 | H13-O1-C2-C3 70°; O1-C2-C3-C4 62°; C2-C3-C4-C5 -170°; C3-C4-C5-O6 176°; C4-C5-O6-H21 -166°; hydrogen bond O8-H···O6 2.11 Å | 0.107 |

OCCC[C@@H](O)[C@H](O)CF

| conformer | shape | energy above the lowest (eV) |
| --- | --- | --- |
| 1 | H11-O1-C2-C3 175°; O1-C2-C3-C4 72°; C2-C3-C4-C5 -73°; C3-C4-C5-O6 80°; C4-C5-O6-H19 -64°; hydrogen bond O6-H···O1 1.83 Å | 0.000 |
| 2 | H11-O1-C2-C3 69°; O1-C2-C3-C4 -73°; C2-C3-C4-C5 66°; C3-C4-C5-O6 -74°; C4-C5-O6-H19 178°; hydrogen bond O1-H···O6 1.85 Å; hydrogen bond O6-H···O8 2.20 Å | 0.032 |
| 3 | H11-O1-C2-C3 176°; O1-C2-C3-C4 75°; C2-C3-C4-C5 -72°; C3-C4-C5-O6 75°; C4-C5-O6-H19 -65°; hydrogen bond O6-H···O1 1.80 Å; hydrogen bond O8-H···O6 2.01 Å | 0.045 |
| 4 | H11-O1-C2-C3 -77°; O1-C2-C3-C4 44°; C2-C3-C4-C5 62°; C3-C4-C5-O6 -65°; C4-C5-O6-H19 -167°; hydrogen bond O1-H···O6 2.12 Å; hydrogen bond O8-H···O6 2.14 Å | 0.058 |
| 5 | H11-O1-C2-C3 -60°; O1-C2-C3-C4 -176°; C2-C3-C4-C5 -177°; C3-C4-C5-O6 62°; C4-C5-O6-H19 -175°; hydrogen bond O8-H···O6 2.14 Å | 0.061 |

OCCC[C@@H](O)[C@@H](O)Cc1ccccc1

| conformer | shape | energy above the lowest (eV) |
| --- | --- | --- |
| 1 | H16-O1-C2-C3 62°; O1-C2-C3-C4 -178°; C2-C3-C4-C5 -59°; C3-C4-C5-O6 -177°; C4-C5-O6-H24 175° | 0.000 |
| 2 | H16-O1-C2-C3 69°; O1-C2-C3-C4 -73°; C2-C3-C4-C5 67°; C3-C4-C5-O6 -76°; C4-C5-O6-H24 -177°; hydrogen bond O1-H···O6 1.87 Å | 0.013 |
| 3 | H16-O1-C2-C3 175°; O1-C2-C3-C4 65°; C2-C3-C4-C5 -118°; C3-C4-C5-O6 -51°; C4-C5-O6-H24 92°; hydrogen bond O6-H···O8 2.24 Å; hydrogen bond O8-H···O1 1.88 Å | 0.020 |
| 4 | H16-O1-C2-C3 -179°; O1-C2-C3-C4 -58°; C2-C3-C4-C5 92°; C3-C4-C5-O6 64°; C4-C5-O6-H24 75° | 0.038 |
| 5 | H16-O1-C2-C3 -68°; O1-C2-C3-C4 -71°; C2-C3-C4-C5 69°; C3-C4-C5-O6 -74°; C4-C5-O6-H24 60°; hydrogen bond O6-H···O1 1.84 Å | 0.047 |

OCCC[C@@H](O)C(O)O

| conformer | shape | energy above the lowest (eV) |
| --- | --- | --- |
| 1 | H10-O1-C2-C3 -36°; O1-C2-C3-C4 -66°; C2-C3-C4-C5 64°; C3-C4-C5-O6 -72°; C4-C5-O6-H18 53°; hydrogen bond O1-H···O9 1.96 Å; hydrogen bond O6-H···O1 1.77 Å; hydrogen bond O8-H···O6 2.13 Å | 0.000 |
| 2 | H10-O1-C2-C3 177°; O1-C2-C3-C4 54°; C2-C3-C4-C5 56°; C3-C4-C5-O6 57°; C4-C5-O6-H18 -178°; hydrogen bond O8-H···O6 2.25 Å | 0.118 |
| 3 | H10-O1-C2-C3 178°; O1-C2-C3-C4 54°; C2-C3-C4-C5 55°; C3-C4-C5-O6 56°; C4-C5-O6-H18 64°; hydrogen bond O8-H···O6 2.24 Å | 0.134 |
| 4 | H10-O1-C2-C3 62°; O1-C2-C3-C4 60°; C2-C3-C4-C5 -179°; C3-C4-C5-O6 63°; C4-C5-O6-H18 -177°; hydrogen bond O9-H···O6 2.24 Å | 0.138 |
| 5 | H10-O1-C2-C3 66°; O1-C2-C3-C4 62°; C2-C3-C4-C5 -175°; C3-C4-C5-O6 64°; C4-C5-O6-H18 64°; hydrogen bond O9-H···O6 2.24 Å | 0.153 |

C#CC(=O)/C=C/[C@@H](O)B(O)O

| conformer | shape | energy above the lowest (eV) |
| --- | --- | --- |
| 1 | C2-C3-C5-C6 0°; C5-C6-C7-O8 -7°; C6-C7-O8-H16 -61°; C6-C7-B9-O10 56°; C7-B9-O10-H17 -180°; hydrogen bond O11-H···O8 2.14 Å | 0.000 |
| 2 | C2-C3-C5-C6 1°; C5-C6-C7-O8 136°; C6-C7-O8-H16 -59°; C6-C7-B9-O10 62°; C7-B9-O10-H17 179°; hydrogen bond O11-H···O8 2.12 Å | 0.071 |
| 3 | C2-C3-C5-C6 -177°; C5-C6-C7-O8 139°; C6-C7-O8-H16 -57°; C6-C7-B9-O10 63°; C7-B9-O10-H17 -180°; hydrogen bond O11-H···O8 2.12 Å | 0.125 |
| 4 | C2-C3-C5-C6 2°; C5-C6-C7-O8 145°; C6-C7-O8-H16 139°; C6-C7-B9-O10 41°; C7-B9-O10-H17 -6°; hydrogen bond O8-H···O11 2.17 Å | 0.151 |
| 5 | C2-C3-C5-C6 176°; C5-C6-C7-O8 141°; C6-C7-O8-H16 111°; C6-C7-B9-O10 71°; C7-B9-O10-H17 -178°; hydrogen bond O8-H···O11 2.16 Å | 0.375 |

C#CC(=O)/C=C\[C@@H](O)B(O)O

| conformer | shape | energy above the lowest (eV) |
| --- | --- | --- |
| 1 | C2-C3-C5-C6 -158°; C5-C6-C7-O8 154°; C6-C7-O8-H16 -68°; C6-C7-B9-O10 -110°; C7-B9-O10-H17 -3°; hydrogen bond O10-H···O8 2.13 Å; hydrogen bond O11-H···O4 1.91 Å | 0.000 |
| 2 | C2-C3-C5-C6 -8°; C5-C6-C7-O8 151°; C6-C7-O8-H16 -68°; C6-C7-B9-O10 -125°; C7-B9-O10-H17 1°; hydrogen bond O10-H···O8 2.11 Å | 0.181 |
| 3 | C2-C3-C5-C6 10°; C5-C6-C7-O8 146°; C6-C7-O8-H16 114°; C6-C7-B9-O10 -107°; C7-B9-O10-H17 -179°; hydrogen bond O8-H···O10 2.12 Å | 0.202 |
| 4 | C2-C3-C5-C6 -177°; C5-C6-C7-O8 -179°; C6-C7-O8-H16 -81°; C6-C7-B9-O10 -27°; C7-B9-O10-H17 -178° | 0.351 |